Calculated vibrations (isolated molecules, harmonic)

**CSCBC(C)=O, C4H9BOS**

Harmonic vibrations (cm^-1): 31, 48, 96, 111, 128, 161, 191, 222, 270, 447, 516, 555, 732, 764, 784, 878, 947, 962, 979, 992, 1016, 1092, 1117, 1230, 1327, 1358, 1396, 1418, 1466, 1476, 1477, 1490, 1690, 2639, 2990, 3034, 3040, 3042, 3107, 3126, 3145, 3146
Zero-point energy: 3.387 eV
Entropy at 298.15 K (vibrations below 60 cm^-1 counted as 60): 417.1 J/(mol K)
Rotational constants (GHz): 5.888, 0.783, 0.768

**CSCBCN, C3H10BNS**

Harmonic vibrations (cm^-1): 37, 78, 109, 142, 190, 221, 236, 283, 472, 522, 604, 680, 749, 840, 893, 960, 967, 982, 990, 1088, 1106, 1132, 1200, 1238, 1286, 1357, 1399, 1412, 1458, 1476, 1490, 1665, 2593, 2904, 2994, 3023, 3039, 3040, 3124, 3144, 3515, 3601
Zero-point energy: 3.610 eV
Entropy at 298.15 K (vibrations below 60 cm^-1 counted as 60): 389.7 J/(mol K)
Rotational constants (GHz): 9.196, 1.114, 1.015

**CSCBCO, C3H9BOS**

Harmonic vibrations (cm^-1): 36, 79, 102, 156, 192, 205, 293, 324, 506, 510, 619, 738, 792, 830, 946, 959, 981, 998, 1094, 1113, 1118, 1215, 1247, 1299, 1357, 1404, 1414, 1462, 1476, 1490, 2620, 2967, 2996, 3000, 3038, 3041, 3122, 3142, 3857
Zero-point energy: 3.269 eV
Entropy at 298.15 K (vibrations below 60 cm^-1 counted as 60): 386.9 J/(mol K)
Rotational constants (GHz): 7.676, 1.110, 0.988

**C[Si](C)(C)BCc1ccc(C#N)cc1, C11H16BNSi**

Harmonic vibrations (cm^-1): 20, 21, 53, 80, 100, 105, 149, 152, 163, 170, 189, 199, 214, 238, 270, 315, 362, 410, 416, 456, 542, 548, 561, 647, 655, 678, 680, 699, 701, 718, 736, 750, 794, 824, 841, 850, 856, 859, 869, 879, 975, 990, 1000, 1040, 1063, 1130, 1151, 1169, 1199, 1213, 1224, 1282, 1283, 1291, 1319, 1345, 1440, 1459, 1460, 1462, 1470, 1472, 1478, 1488, 1538, 1604, 1652, 2280, 2570, 3023, 3024, 3025, 3070, 3103, 3105, 3106, 3110, 3111, 3112, 3133, 3190, 3190, 3209, 3211
Zero-point energy: 6.543 eV
Entropy at 298.15 K (vibrations below 60 cm^-1 counted as 60): 545.1 J/(mol K)
Rotational constants (GHz): 1.148, 0.311, 0.288

**C[Si](C)(C)CBBr, C4H12BBrSi**

Harmonic vibrations (cm^-1): 21, 60, 148, 149, 157, 167, 178, 197, 213, 230, 268, 324, 566, 604, 670, 678, 691, 703, 718, 749, 810, 834, 868, 871, 874, 972, 1009, 1084, 1176, 1290, 1294, 1300, 1430, 1456, 1458, 1459, 1469, 1471, 1476, 2661, 3026, 3027, 3028, 3035, 3104, 3109, 3109, 3110, 3111, 3115, 3118
Zero-point energy: 4.132 eV
Entropy at 298.15 K (vibrations below 60 cm^-1 counted as 60): 445.3 J/(mol K)
Rotational constants (GHz): 2.773, 0.601, 0.589